Conformers, calculated (gas phase, atoms numbered as in the SMILES, hydrogens last, machine-learned potential, ±0.1 kcal/mol)

C=C(/C=C\CN)S(C)(=O)=O:

conformer: shape | relative energy (kcal/mol)
1: C1-C2-C3-C4 101°; C3-C4-C5-N6 118°; C4-C5-N6-H17 -76°; C1-C2-S7-C8 120° | 0.00
2: C1-C2-C3-C4 43°; C3-C4-C5-N6 141°; C4-C5-N6-H17 174°; C1-C2-S7-C8 -115° | 0.28
3: C1-C2-C3-C4 45°; C3-C4-C5-N6 133°; C4-C5-N6-H17 62°; C1-C2-S7-C8 -114° | 0.47
4: C1-C2-C3-C4 55°; C3-C4-C5-N6 -117°; C4-C5-N6-H17 66°; C1-C2-S7-C8 -115° | 0.96

O[C@@H](c1ccccc1)[C@@H]1CCCCCN1:

1: H16-O1-C2-C3 -93°; O1-C2-C3-C4 -167°; O1-C2-C9-C10 68°; hydrogen bond O1-H···N15 2.17 Å | 0.00
2: H16-O1-C2-C3 54°; O1-C2-C3-C4 48°; O1-C2-C9-C10 -179°; hydrogen bond N15-H···O1 2.17 Å | 0.22
3: H16-O1-C2-C3 53°; O1-C2-C3-C4 49°; O1-C2-C9-C10 -179°; hydrogen bond N15-H···O1 2.18 Å | 0.24
4: H16-O1-C2-C3 -97°; O1-C2-C3-C4 -169°; O1-C2-C9-C10 67°; hydrogen bond O1-H···N15 2.23 Å | 1.00
5: H16-O1-C2-C3 174°; O1-C2-C3-C4 -134°; O1-C2-C9-C10 168° | 1.30

O[C@@H](c1ccccc1)[C@H]1CCCCCN1:

1: H16-O1-C2-C3 -88°; O1-C2-C3-C4 40°; O1-C2-C9-C10 -176°; hydrogen bond O1-H···N15 2.07 Å | 0.00
2: H16-O1-C2-C3 -88°; O1-C2-C3-C4 32°; O1-C2-C9-C10 177°; hydrogen bond O1-H···N15 2.10 Å | 0.32
3: H16-O1-C2-C3 -87°; O1-C2-C3-C4 39°; O1-C2-C9-C10 177°; hydrogen bond O1-H···N15 2.10 Å | 0.84
4: H16-O1-C2-C3 177°; O1-C2-C3-C4 -165°; O1-C2-C9-C10 -68° | 1.63
5: H16-O1-C2-C3 -179°; O1-C2-C3-C4 19°; O1-C2-C9-C10 -74°; hydrogen bond O1-H···N15 2.22 Å | 1.87

CC(C)C[C@@H](C)OC(=O)C[S@@](C)=O:

1: C1-C2-C4-C5 179°; C2-C4-C5-C6 61°; C4-C5-O7-C8 82°; C5-O7-C8-O9 2°; O7-C8-C10-S11 96° | 0.00
2: C1-C2-C4-C5 -178°; C2-C4-C5-C6 158°; C4-C5-O7-C8 154°; C5-O7-C8-O9 -6°; O7-C8-C10-S11 -99° | 0.26
3: C1-C2-C4-C5 -57°; C2-C4-C5-C6 -176°; C4-C5-O7-C8 155°; C5-O7-C8-O9 -5°; O7-C8-C10-S11 -50° | 0.55
4: C1-C2-C4-C5 -63°; C2-C4-C5-C6 -47°; C4-C5-O7-C8 80°; C5-O7-C8-O9 1°; O7-C8-C10-S11 101° | 0.79
5: C1-C2-C4-C5 179°; C2-C4-C5-C6 63°; C4-C5-O7-C8 81°; C5-O7-C8-O9 7°; O7-C8-C10-S11 74° | 1.11